**Bond strengths, calculated (isolated molecules, 298.15 K, machine-learned potential, ±2 kJ/mol)**

**CN(C)CSCC(N)=O**

bond: radicals formed, bond dissociation enthalpy (kJ/mol)
N-H: CN(C)CSCC([NH])=O + [H], 475.3
C-N: CN(C)CSC[C]=O + [NH2], 421.1
C-H: [CH2]N(C)CSCC(N)=O + [H], 387.7
C-H: CN(C)[CH]SCC(N)=O + [H], 377.6
C-H: CN(C)CS[CH]C(N)=O + [H], 377.0
C-C: [CH2]SCN(C)C + N[C]=O, 340.2
C-N: [CH3] + C[N]CSCC(N)=O, 333.7
C-N: C[N]C + [CH2]SCC(N)=O, 314.2
C-S: CN(C)C[S] + [CH2]C(N)=O, 298.6
C-S: [CH2]N(C)C + NC(=O)C[S], 286.2

**NCc1cocc1CO**

C-H: NCc1co[c]c1CO + [H], 501.7
C-H: NCc1[c]occ1CO + [H], 499.8
C-C: NCc1[c]coc1 + [CH2]O, 462.9
O-H: NCc1cocc1C[O] + [H], 455.7
C-C: [CH2]N + OCc1[c]coc1, 448.2
N-H: [NH]Cc1cocc1CO + [H], 425.6
C-O: [CH2]c1cocc1CN + [OH], 361.2
C-H: N[CH]c1cocc1CO + [H], 358.7
C-H: NCc1cocc1[CH]O + [H], 350.3
C-N: [NH2] + [CH2]c1cocc1CO, 326.3

**N#Cc1cc(=O)cco1**

C-C: [C]#N + O=c1c[c]occ1, 533.1
C-H: N#Cc1[c]c(=O)cco1 + [H], 491.9
C-H: N#Cc1cc(=O)[c]co1 + [H], 489.3
C-H: N#Cc1cc(=O)c[c]o1 + [H], 476.5

**N#CCC(N)CN**

C-C: [C]#N + [CH2]C(N)CN, 511.5
N-H: N#CCC([NH])CN + [H], 424.1
N-H: N#CCC(N)C[NH] + [H], 418.3
C-H: N#C[CH]C(N)CN + [H], 391.7
C-H: N#CCC(N)[CH]N + [H], 381.0
C-H: N#CC[C](N)CN + [H], 380.2
C-N: N#CC[CH]CN + [NH2], 372.7
C-N: [CH2]C(N)CC#N + [NH2], 366.0
C-C: N#CC[CH]N + [CH2]N, 323.7
C-C: [CH2]C#N + N[CH]CN, 321.0

**O=S(=O)(CF)NCCl**

C-F: [CH2]S(=O)(=O)NCCl + [F], 454.3
N-H: O=S(=O)(CF)[N]CCl + [H], 447.2
C-H: O=S(=O)([CH]F)NCCl + [H], 421.2
C-H: O=S(=O)(CF)N[CH]Cl + [H], 409.7
C-N: [NH]S(=O)(=O)CF + [CH2]Cl, 381.5
C-Cl: [CH2]NS(=O)(=O)CF + [Cl], 337.0
N-S: O=[S](=O)CF + [NH]CCl, 318.6
C-S: O=[S](=O)NCCl + [CH2]F, 298.0

**FC(F)(F)C=CCl**

C-H: FC(F)(F)[C]=CCl + [H], 485.2
C-F: [F] + F[C](F)C=CCl, 480.5
C-H: FC(F)(F)C=[C]Cl + [H], 460.2
C-C: F[C](F)F + [CH]=CCl, 454.4
C-Cl: [CH]=CC(F)(F)F + [Cl], 397.6